Distorted molecules: calculated positions (Å) and forces (eV/Å, ±0.009); atoms in the order of the SMILES, hydrogens last

## C=C(C)C/C([SiH3])=N/C

Energy above the relaxed shape: 1.87 eV

{"atoms": ["C", "C", "C", "C", "C", "Si", "N", "C", "H", "H", "H", "H", "H", "H", "H", "H", "H", "H", "H", "H", "H"],
 "positions": [[0.07, -0.45, 2.61], [-0.52, 0.11, 1.65], [-0.73, 1.6, 1.51], [-1.16, -0.67, 0.54], [-0.32, -0.44, -0.8], [1.52, -1.16, -0.83], [-0.71, 0.21, -1.63], [0.03, 0.58, -2.84], [0.23, -1.55, 2.74], [0.41, 0.09, 3.42], [-1.75, 1.88, 1.56], [-0.27, 2.06, 2.41], [-0.28, 1.99, 0.6], [-1.03, -1.78, 0.7], [-2.07, -0.41, 0.3], [2.5, -0.14, -0.67], [1.65, -2.12, 0.36], [1.8, -1.92, -2.05], [0.04, 1.67, -2.94], [-0.48, 0.16, -3.72], [1.04, 0.25, -2.81]],
 "forces": [[2.1, -3.98, 3.11], [-3.39, 2.13, -4.47], [1.93, -0.21, 1.6], [6.33, -2.75, -0.78], [5.55, -8.02, 11.24], [-1.05, -1.46, 1.23], [-5.5, 8.77, -11.12], [-1.41, 0.05, 0.27], [-0.41, 0.95, -0.44], [0.94, 1.23, 1.53], [-1.36, 0.14, -0.26], [-0.13, -0.01, -0.77], [-0.06, 0.01, 0.01], [-0.6, 0.96, 0.23], [-4.71, 1.28, -0.84], [0.66, 0.78, 0.03], [-0.02, 0.49, -0.68], [-0.01, -0.01, -0.13], [-0.14, -0.06, 0.04], [0.22, 0.15, 0.3], [1.06, -0.43, -0.09]]}

## CC(C)[C@@H]1C[C@@H]1/C=C\C(F)F

Energy above the relaxed shape: 5.64 eV

{"atoms": ["C", "C", "C", "C", "C", "C", "C", "C", "C", "F", "F", "H", "H", "H", "H", "H", "H", "H", "H", "H", "H", "H", "H", "H", "H"],
 "positions": [[1.39, -0.72, -1.54], [1.12, 0.94, -1.14], [1.4, 1.87, -2.03], [-0.36, 0.96, -0.59], [-0.96, 1.71, 0.36], [-1.06, 0.27, 0.58], [-0.23, -0.48, 1.53], [-0.36, -1.51, 2.15], [-1.57, -2.44, 1.95], [-2.09, -2.6, 3.2], [-1.16, -3.59, 1.58], [0.74, -0.68, -2.43], [1.19, -1.29, -0.77], [2.48, -0.71, -1.83], [1.69, 1.0, -0.33], [2.51, 2.05, -2.38], [0.94, 1.7, -2.88], [1.13, 2.84, -1.68], [-1.15, 0.75, -1.61], [-1.91, 2.25, 0.28], [-0.17, 2.27, 1.02], [-2.07, -0.29, 0.38], [0.98, 0.14, 1.76], [0.34, -1.97, 2.88], [-2.28, -2.01, 1.33]],
 "forces": [[1.99, 7.43, -5.09], [-3.94, -9.29, 5.12], [5.51, 6.18, -3.33], [-1.12, -3.52, -8.31], [-0.44, 5.13, 5.0], [-0.92, -3.05, -0.26], [5.83, 10.81, -3.44], [-1.91, -9.46, 4.6], [1.92, 3.47, 3.03], [-0.88, -0.1, 0.56], [0.88, -3.49, -1.67], [0.26, -1.31, 0.33], [-1.4, -3.15, 3.8], [-1.32, -0.45, 0.18], [2.51, 0.58, 3.74], [-1.73, -0.87, 1.04], [-2.54, -0.48, -4.48], [-0.44, 1.01, 0.25], [2.4, 0.7, 2.66], [0.68, -0.05, -0.27], [-1.75, -0.97, -0.78], [1.99, 1.58, 0.0], [-3.69, -1.62, -0.69], [-0.33, 0.61, -0.72], [-1.54, 0.29, -1.24]]}